# Calculated conformers (isolated molecules, atoms numbered as in the SMILES, hydrogens last, from a machine-learned potential, ±0.4 kJ/mol)

## O=[N+]([O-])c1ccc(CS)cc1

conformer	shape	energy above the lowest (kJ/mol)
1	O1-N2-C4-C5 177°; C6-C7-C8-S9 106°; C7-C8-S9-H16 -55°	0.00
2	O1-N2-C4-C5 0°; C6-C7-C8-S9 -89°; C7-C8-S9-H16 -179°	2.69

18
O=[N+]([O-])c1ccc(CS)cc1 conformer 1, 0.00 kJ/mol
O -3.290 0.892 -1.919
N -2.221 1.462 -1.756
O -1.960 2.585 -2.163
C -1.174 0.747 -1.016
C 0.063 1.348 -0.863
C 1.046 0.662 -0.160
C 0.791 -0.595 0.385
C 1.853 -1.303 1.170
S 1.531 -1.290 2.962
C -0.470 -1.170 0.212
C -1.461 -0.506 -0.494
H 0.241 2.323 -1.287
H 2.022 1.112 -0.032
H 1.889 -2.360 0.910
H 2.832 -0.873 0.973
H 1.425 0.039 3.076
H -0.677 -2.139 0.643
H -2.439 -0.935 -0.641

18
O=[N+]([O-])c1ccc(CS)cc1 conformer 2, 2.69 kJ/mol
O -2.923 2.714 0.198
N -2.794 1.586 0.651
O -3.646 0.991 1.293
C -1.521 0.897 0.407
C -0.535 1.551 -0.314
C 0.666 0.893 -0.536
C 0.877 -0.394 -0.040
C 2.169 -1.106 -0.307
S 1.993 -2.016 -1.881
C -0.140 -1.025 0.676
C -1.348 -0.384 0.908
H -0.715 2.547 -0.685
H 1.449 1.382 -1.099
H 2.389 -1.811 0.490
H 2.986 -0.394 -0.396
H 3.219 -2.552 -1.882
H 0.016 -2.026 1.054
H -2.144 -0.852 1.464

## OB(O)CS

conformer	shape	energy above the lowest (kJ/mol)
1	H6-O1-B2-O3 180°; O1-B2-O3-H7 1°; O1-B2-C4-S5 15°; B2-C4-S5-H10 67°	0.00
2	H6-O1-B2-O3 180°; O1-B2-O3-H7 -179°; O1-B2-C4-S5 15°; B2-C4-S5-H10 65°	10.25
3	H6-O1-B2-O3 -3°; O1-B2-O3-H7 2°; O1-B2-C4-S5 -101°; B2-C4-S5-H10 -57°	20.11
4	H6-O1-B2-O3 0°; O1-B2-O3-H7 0°; O1-B2-C4-S5 180°; B2-C4-S5-H10 -180°	23.21

10
OB(O)CS conformer 1, 0.00 kJ/mol
O -0.198 -1.479 -0.680
B -0.661 -0.304 -0.179
O -1.960 0.044 -0.377
C 0.249 0.683 0.656
S 2.030 0.331 0.537
H 0.736 -1.591 -0.471
H -2.439 -0.628 -0.868
H 0.016 0.566 1.717
H 0.055 1.726 0.419
H 2.173 0.651 -0.754

10
OB(O)CS conformer 2, 10.25 kJ/mol
O 1.651 0.059 -0.687
B 0.479 0.628 -0.325
O 0.436 1.989 -0.335
C -0.793 -0.243 0.062
S -0.429 -1.992 0.404
H 1.588 -0.900 -0.646
H -0.410 2.344 -0.065
H -1.366 0.178 0.888
H -1.473 -0.273 -0.793
H 0.316 -1.791 1.497

10
OB(O)CS conformer 3, 20.11 kJ/mol
O 0.502 1.660 0.429
B 0.154 0.508 -0.214
O 0.778 0.031 -1.333
C -1.023 -0.348 0.373
S -0.307 -1.750 1.300
H 1.262 2.118 0.069
H 1.523 0.546 -1.641
H -1.593 0.212 1.111
H -1.706 -0.728 -0.383
H 0.410 -2.250 0.289

10
OB(O)CS conformer 4, 23.21 kJ/mol
O 1.534 -0.571 -0.967
B 0.337 -0.530 -0.309
O -0.479 -1.604 -0.126
C -0.096 0.872 0.263
S -1.698 0.800 1.105
H 1.785 -1.429 -1.309
H -0.168 -2.433 -0.492
H 0.676 1.218 0.951
H -0.135 1.585 -0.560
H -1.755 2.092 1.443